Conformers, calculated (isolated molecules, atoms numbered as in the SMILES, hydrogens last, ±0.4 kJ/mol):

CC(=O)N[C@H](N)Cc1ccccc1

{"conformer": "1", "shape": "C1-C2-N4-C5 -170°; C2-N4-C5-N6 -68°; N4-C5-N6-H19 60°; N4-C5-C7-C8 -55°; C5-C7-C8-C9 109°", "energy_above_the_lowest_kj_per_mol": 0.00}
{"conformer": "2", "shape": "C1-C2-N4-C5 -178°; C2-N4-C5-N6 -159°; N4-C5-N6-H19 75°; N4-C5-C7-C8 -176°; C5-C7-C8-C9 -101°", "energy_above_the_lowest_kj_per_mol": 1.23}
{"conformer": "3", "shape": "C1-C2-N4-C5 176°; C2-N4-C5-N6 61°; N4-C5-N6-H19 58°; N4-C5-C7-C8 -52°; C5-C7-C8-C9 98°", "energy_above_the_lowest_kj_per_mol": 2.24}
{"conformer": "4", "shape": "C1-C2-N4-C5 -177°; C2-N4-C5-N6 -158°; N4-C5-N6-H19 -65°; N4-C5-C7-C8 63°; C5-C7-C8-C9 -89°", "energy_above_the_lowest_kj_per_mol": 3.27}
{"conformer": "5", "shape": "C1-C2-N4-C5 -175°; C2-N4-C5-N6 -159°; N4-C5-N6-H19 -65°; N4-C5-C7-C8 61°; C5-C7-C8-C9 -90°", "energy_above_the_lowest_kj_per_mol": 3.28}

OCC[C@H](Br)Cc1ccc(C(F)(F)F)cc1

{"conformer": "1", "shape": "H17-O1-C2-C3 171°; O1-C2-C3-C4 -60°; C2-C3-C4-Br5 -66°; C3-C4-C6-C7 -173°; C4-C6-C7-C8 -107°", "energy_above_the_lowest_kj_per_mol": 0.00}
{"conformer": "2", "shape": "H17-O1-C2-C3 174°; O1-C2-C3-C4 -59°; C2-C3-C4-Br5 -65°; C3-C4-C6-C7 55°; C4-C6-C7-C8 90°", "energy_above_the_lowest_kj_per_mol": 1.31}
{"conformer": "3", "shape": "H17-O1-C2-C3 -175°; O1-C2-C3-C4 68°; C2-C3-C4-Br5 57°; C3-C4-C6-C7 -66°; C4-C6-C7-C8 98°", "energy_above_the_lowest_kj_per_mol": 2.48}
{"conformer": "4", "shape": "H17-O1-C2-C3 174°; O1-C2-C3-C4 52°; C2-C3-C4-Br5 -177°; C3-C4-C6-C7 -174°; C4-C6-C7-C8 73°", "energy_above_the_lowest_kj_per_mol": 4.06}
{"conformer": "5", "shape": "H17-O1-C2-C3 -61°; O1-C2-C3-C4 89°; C2-C3-C4-Br5 -61°; C3-C4-C6-C7 -65°; C4-C6-C7-C8 -75°", "energy_above_the_lowest_kj_per_mol": 4.97}

CC(=O)Oc1ccc([N+](=O)[O-])cc1

{"conformer": "1", "shape": "C1-C2-O4-C5 -178°; C2-O4-C5-C6 -124°; C7-C8-N9-O10 0°", "energy_above_the_lowest_kj_per_mol": 0.00}
{"conformer": "2", "shape": "C1-C2-O4-C5 0°; C2-O4-C5-C6 -92°; C7-C8-N9-O10 -180°", "energy_above_the_lowest_kj_per_mol": 19.67}

COC(=O)[C@H](C=O)/C=C/Cl

{"conformer": "1", "shape": "C1-O2-C3-O4 1°; O2-C3-C5-C6 -122°; C3-C5-C6-O7 129°; C3-C5-C8-C9 -129°", "energy_above_the_lowest_kj_per_mol": 0.00}
{"conformer": "2", "shape": "C1-O2-C3-O4 1°; O2-C3-C5-C6 -131°; C3-C5-C6-O7 132°; C3-C5-C8-C9 29°", "energy_above_the_lowest_kj_per_mol": 0.49}
{"conformer": "3", "shape": "C1-O2-C3-O4 0°; O2-C3-C5-C6 -69°; C3-C5-C6-O7 -124°; C3-C5-C8-C9 -122°", "energy_above_the_lowest_kj_per_mol": 2.18}
{"conformer": "4", "shape": "C1-O2-C3-O4 0°; O2-C3-C5-C6 -179°; C3-C5-C6-O7 132°; C3-C5-C8-C9 138°", "energy_above_the_lowest_kj_per_mol": 5.46}
{"conformer": "5", "shape": "C1-O2-C3-O4 1°; O2-C3-C5-C6 -150°; C3-C5-C6-O7 -146°; C3-C5-C8-C9 -5°", "energy_above_the_lowest_kj_per_mol": 6.13}

CO/C(CC#N)=N\Cc1ccccc1

{"conformer": "1", "shape": "C1-O2-C3-C4 20°; O2-C3-C4-C5 62°; C3-N7-C8-C9 80°; N7-C8-C9-C10 68°", "energy_above_the_lowest_kj_per_mol": 0.00}
{"conformer": "2", "shape": "C1-O2-C3-C4 -15°; O2-C3-C4-C5 -65°; C3-N7-C8-C9 -82°; N7-C8-C9-C10 -69°", "energy_above_the_lowest_kj_per_mol": 0.04}
{"conformer": "3", "shape": "C1-O2-C3-C4 -13°; O2-C3-C4-C5 -66°; C3-N7-C8-C9 -173°; N7-C8-C9-C10 -24°", "energy_above_the_lowest_kj_per_mol": 0.56}
{"conformer": "4", "shape": "C1-O2-C3-C4 -14°; O2-C3-C4-C5 -66°; C3-N7-C8-C9 87°; N7-C8-C9-C10 -113°", "energy_above_the_lowest_kj_per_mol": 1.38}

N[C@H]1CC[C@H](C=O)NCC[C@H]1Cl

{"conformer": "1", "shape": "H13-N1-C2-C3 55°; C4-C5-C6-O7 -124°; hydrogen bond N8-H···O7 2.21 Å", "energy_above_the_lowest_kj_per_mol": 0.00}
{"conformer": "2", "shape": "H13-N1-C2-C3 53°; C4-C5-C6-O7 65°", "energy_above_the_lowest_kj_per_mol": 7.34}
{"conformer": "3", "shape": "H13-N1-C2-C3 178°; C4-C5-C6-O7 27°", "energy_above_the_lowest_kj_per_mol": 9.75}
{"conformer": "4", "shape": "H13-N1-C2-C3 171°; C4-C5-C6-O7 -131°; hydrogen bond N8-H···O7 2.15 Å", "energy_above_the_lowest_kj_per_mol": 10.61}